## Bond dissociation enthalpy by substituent, calculated (gas phase, 298.15 K, ±1.6 kJ/mol)

substituent: molecule, product, bond dissociation enthalpy (kJ/mol)
acetyl: CC(=O)[SiH2]CS, CC(=O)[SiH]CS + [H], 372.6
silyl: [SiH3][SiH2]CS, [SiH3][SiH]CS + [H], 372.6
bromo: SC[SiH2]Br, SC[SiH]Br + [H], 382.2
H: [SiH3]CS, [SiH2]CS + [H], 384.2
4-fluorophenyl: Fc1ccc([SiH2]CS)cc1, Fc1ccc([SiH]CS)cc1 + [H], 384.6
methyl: C[SiH2]CS, C[SiH]CS + [H], 388.4